## Computed tautomers (gas phase, 298.15 K, machine-learned potential, ±0.5 kcal/mol)

| tautomer A | tautomer B | ΔH (A to B) (kcal/mol) | ΔG (A to B) (kcal/mol) |
| --- | --- | --- | --- |
| C=CC=CSC(C=C)C(=O)OC | C=CC=CSC(C=C)=C(O)OC | 15.5 | 15.8 |
| C=CCSC=CC(C)=O | C=CCSC=CC(=C)O | 12.2 | 12.8 |
| C=CCSC=CCC(=O)O | C=CCSC=CC=C(O)O | 19.4 | 20.3 |